Calculated conformers (gas phase, atoms numbered as in the SMILES, hydrogens last, ±0.1 kcal/mol)

OCC[C@@]12CCCC[C@H]1CCC[C@@H](CO)N2:

conformer,shape,relative energy (kcal/mol)
1,H17-O1-C2-C3 -33°; O1-C2-C3-C4 55°; C2-C3-C4-C5 43°; C12-C13-C14-O15 55°; C13-C14-O15-H40 82°; C3 on C4 axial; N16 on C4 equatorial; C10 on C9 equatorial; hydrogen bond O1-H···N16 1.93 Å; hydrogen bond O15-H···O1 1.86 Å,0.00
2,H17-O1-C2-C3 -49°; O1-C2-C3-C4 77°; C2-C3-C4-C5 85°; C12-C13-C14-O15 180°; C13-C14-O15-H40 -171°; C3 on C4 axial; N16 on C4 equatorial; C10 on C9 equatorial; hydrogen bond O1-H···N16 1.97 Å; hydrogen bond N16-H···O15 2.18 Å,0.44
3,H17-O1-C2-C3 24°; O1-C2-C3-C4 -58°; C2-C3-C4-C5 -176°; C12-C13-C14-O15 57°; C13-C14-O15-H40 47°; C3 on C4 axial; N16 on C4 equatorial; C10 on C9 equatorial; hydrogen bond O1-H···N16 1.91 Å,2.61
4,H17-O1-C2-C3 27°; O1-C2-C3-C4 -59°; C2-C3-C4-C5 -176°; C12-C13-C14-O15 65°; C13-C14-O15-H40 -178°; C3 on C4 axial; N16 on C4 equatorial; C10 on C9 equatorial; hydrogen bond O1-H···N16 1.92 Å,3.43
5,H17-O1-C2-C3 -178°; O1-C2-C3-C4 -79°; C2-C3-C4-C5 64°; C12-C13-C14-O15 179°; C13-C14-O15-H40 -175°; C3 on C4 axial; N16 on C4 equatorial; C10 on C9 equatorial; hydrogen bond N16-H···O15 2.19 Å,4.05

OCC[C@]12CCCC[C@@H]1CCCC2:

conformer,shape,relative energy (kcal/mol)
1,H14-O1-C2-C3 179°; O1-C2-C3-C4 180°; C2-C3-C4-C5 -61°; C3 on C4 axial; C13 on C4 equatorial; C10 on C9 equatorial; C3 on C4 axial; C5 on C4 equatorial; C8 on C9 equatorial,0.00
2,H14-O1-C2-C3 -60°; O1-C2-C3-C4 -178°; C2-C3-C4-C5 -61°; C3 on C4 axial; C13 on C4 equatorial; C10 on C9 equatorial; C3 on C4 axial; C5 on C4 equatorial; C8 on C9 equatorial,0.08
3,H14-O1-C2-C3 -177°; O1-C2-C3-C4 -75°; C2-C3-C4-C5 -59°; C3 on C4 axial; C13 on C4 equatorial; C10 on C9 equatorial; C3 on C4 axial; C5 on C4 equatorial; C8 on C9 equatorial,0.79
4,H14-O1-C2-C3 -179°; O1-C2-C3-C4 -179°; C2-C3-C4-C5 -158°; C3 on C4 axial; C13 on C4 equatorial; C10 on C9 equatorial; C3 on C4 axial; C5 on C4 equatorial; C8 on C9 equatorial,4.22
5,H14-O1-C2-C3 -58°; O1-C2-C3-C4 -176°; C2-C3-C4-C5 39°; C3 on C4 axial; C13 on C4 equatorial; C10 on C9 equatorial; C3 on C4 axial; C5 on C4 equatorial; C8 on C9 equatorial,4.28